Reaction energies, calculated (gas phase, 298.15 K, from a machine-learned potential, ±0.7 kcal/mol):

reaction	type	reaction enthalpy (kcal/mol)	Gibbs energy of reaction (kcal/mol)
Cc1cccc(CCS)c1 + ClCl ⇌ Cc1cc(Cl)cc(CCS)c1 + Cl	chlorination of the aromatic ring	-29.7	-29.2
FC(F)C1C=CC=CC=C1 + Br ⇌ FC(F)C1C=CC=CCC1Br	addition of hydrogen bromide to the C=C bond	-9.0	1.7
NS(=O)(=O)c1cnsc1 + ClCl ⇌ NS(=O)(=O)c1csnc1Cl + Cl	chlorination of the aromatic ring	-27.7	-26.6
C=COCB(O)O + Cl ⇌ OB(O)COCCCl	addition of hydrogen chloride to the C=C bond	-9.9	0.0
C=CCC(=NO)S(C)=O + O ⇌ CS(=O)C(CCCO)=NO	addition of water to the C=C bond	-13.0	-0.2
CSC1C=CC(c2ccccc2)C=C1 + [H][H] ⇌ CSC1C=CC(c2ccccc2)CC1	hydrogenation of the C=C bond	-25.7	-16.7
C=CC(CC(C=C)C(C)(C)C)OC(C)=O + C=CC=C ⇌ C=CC(CC(C1CC=CCC1)C(C)(C)C)OC(C)=O	Diels-Alder reaction with 1,3-butadiene	-33.4	-17.3
O=C(O)c1cocc1C1CC1 + CN ⇌ CNC(=O)c1cocc1C1CC1 + O	condensation of the acid with methylamine	-6.8	-5.9
CC(N)(C#N)[Si](C)(C)C + C ⇌ CC + C[Si](C)(C)C(N)C#N	exchange of groups with methane	4.9	3.6
CC(=O)CC=Cc1cccc(CC(C)=O)c1 + C#N ⇌ CC(=O)CC=Cc1cccc(CC(C)(O)C#N)c1	addition of hydrogen cyanide to the carbonyl group	-12.2	-0.5
CCc1coc(C(F)(F)F)n1 + ClCl ⇌ CC(Cl)c1coc(C(F)(F)F)n1 + Cl	chlorination of a saturated carbon	-29.2	-28.2
NCCCc1ccc(C(F)(F)F)cc1 + ClCl ⇌ NCCCc1ccc(C(F)(F)F)cc1Cl + Cl	chlorination of the aromatic ring	-28.5	-27.8